Calculated enthalpies of isomers (isolated molecules, 298.15 K)

**C8H9NO2 (±0.009 eV)**

| isomer | ΔH relative to the lowest isomer listed (eV) |
| --- | --- |
| C#C/C=C\O[C@@H](C=C)C(N)=O | 0.000 |
| C#C/C=C/O[C@@H](C=C)C(N)=O | 0.030 |

**C6H8N2O (±0.008 eV)**

| isomer | ΔH relative to the lowest isomer listed (eV) |
| --- | --- |
| CC(=O)C[N@@]1C[C@H]1C#N | 0.000 |
| CC(=O)C[N@@]1C[C@@H]1C#N | 0.002 |

**C8H16N2 (±0.009 eV)**

| isomer | ΔH relative to the lowest isomer listed (eV) |
| --- | --- |
| C1C[C@@H]2CNCC[C@@H]2CN1 | 0.071 |
| C1C[C@H]2CNCC[C@@H]2CN1 | 0.000 |

**C7H11NO2 (±0.009 eV)**

| isomer | ΔH relative to the lowest isomer listed (eV) |
| --- | --- |
| CC(=O)N/C(=C/O)C1CC1 | 0.274 |
| CC(=O)N/C(=C\O)C1CC1 | 0.000 |

**C10H14N3O2PS2 (±0.012 eV)**

| isomer | ΔH relative to the lowest isomer listed (eV) |
| --- | --- |
| CP(C)c1nc(O[C@@H]2CCS[C@H]3O[C@H]32)nnc1S | 0.000 |
| CP(C)c1nc(O[C@@H]2CCS[C@@H]3O[C@H]23)nnc1S | 0.000 |

**C4H9N3O3 (±0.02 eV)**

| isomer | ΔH relative to the lowest isomer listed (eV) |
| --- | --- |
| CC(=O)N[C@@H](NN)C(=O)O | 1.401 |
| N=C(CCN)OC[N+](=O)[O-] | 4.562 |
| NC[C@@H](NC(N)=O)C(=O)O | 0.000 |
| NCNC(=O)OCC(N)=O | 0.515 |

**C11H8O3 (±0.03 eV)**

| isomer | ΔH relative to the lowest isomer listed (eV) |
| --- | --- |
| O=C(O)c1ccc(-c2ccccc2)o1 | 0.864 |
| O=C(O)c1ccc2cccc(O)c2c1 | 0.000 |
| CC#CC(=O)C(=O)Oc1ccccc1 | 3.074 |

**C7H11NO3S (±0.01 eV)**

| isomer | ΔH relative to the lowest isomer listed (eV) |
| --- | --- |
| O=C(O/C=N\O)[C@@H]1CCCSC1 | 0.000 |
| O=C(O/C=N/O)[C@@H]1CCCSC1 | 0.068 |